Heats of reaction (calculated, isolated molecules, 298.15 K, ±3 kJ/mol)

reaction: type, reaction enthalpy (kJ/mol), Gibbs energy of reaction (kJ/mol)
CN(C)C(C#N)CC(F)F + ClCl (chlorine) = CN(CCl)C(C#N)CC(F)F + Cl (hydrogen chloride): chlorination of a saturated carbon, -120, -117
CN(C)C(C#N)CC(F)F + C (methane) = CC(C#N)N(C)C + CC(F)F: exchange of groups with methane, 4, -5
CN(C)C(C#N)CC(F)F + ClCl (chlorine) = CN(C)C(C#N)CC(F)(F)Cl + Cl (hydrogen chloride): chlorination of a saturated carbon, -117, -112
CN(C)C(C#N)CC(F)F + O (water) = CN(C)C(CC(F)F)C(N)=O: addition of water to the C≡N bond, -76, -25
CN(C)C(C#N)CC(F)F + C (methane) = CCC(F)F + CN(C)CC#N: exchange of groups with methane, 13, 3
C#CCNc1cccc(S)c1 + [H][H] (hydrogen) = C=CCNc1cccc(S)c1: hydrogenation of the C#C bond to C=C, -176, -139
C#CCNc1cccc(S)c1 + ClCl (chlorine) = C#CCNc1ccc(Cl)c(S)c1 + Cl (hydrogen chloride): chlorination of the aromatic ring, -122, -118
C#CCNc1cccc(S)c1 + ClCl (chlorine) = C#CCNc1cccc(S)c1Cl + Cl (hydrogen chloride): chlorination of the aromatic ring, -125, -122
C#CCNc1cccc(S)c1 + ClCl (chlorine) = C#CC(Cl)Nc1cccc(S)c1 + Cl (hydrogen chloride): chlorination of a saturated carbon, -125, -123
C#CCNc1cccc(S)c1 + C (methane) = C#CC (propyne) + CNc1cccc(S)c1: exchange of groups with methane, 4, -1
C#CCNc1cccc(S)c1 + C (methane) = C#C (acetylene) + CCNc1cccc(S)c1: exchange of groups with methane, 18, 17
C#CCNc1cccc(S)c1 + O[N+](=O)[O-] (nitric acid) = C#CCNc1cccc(S)c1[N+](=O)[O-] + O (water): nitration of the aromatic ring with nitric acid, -115, -106
C#CCNc1cccc(S)c1 + O[N+](=O)[O-] (nitric acid) = C#CCNc1cc(S)ccc1[N+](=O)[O-] + O (water): nitration of the aromatic ring with nitric acid, -137, -129
CC(=O)CC(=O)NCC(C)(C)C + ClCl (chlorine) = CC(=O)C(Cl)C(=O)NCC(C)(C)C + Cl (hydrogen chloride): chlorination of a saturated carbon, -106, -103
CC(=O)CC(=O)NCC(C)(C)C + O (water) = CC(=O)CC(=O)O + CC(C)(C)CN: hydrolysis of the C(=O)-N bond, 42, 33
CC(=O)CC(=O)NCC(C)(C)C + ClCl (chlorine) = CC(=O)CC(=O)NC(Cl)C(C)(C)C + Cl (hydrogen chloride): chlorination of a saturated carbon, -129, -126
CC(=O)CC(=O)NCC(C)(C)C + NO (hydroxylamine) = CC(CC(=O)NCC(C)(C)C)=NO + O (water): oxime formation, -48, -40
CC(=O)CC(=O)NCC(C)(C)C + O (water) = CC(C)(C)CNC(=O)CC(C)(O)O: hydration of the carbonyl group, -37, 15
CC(=O)CC(=O)NCC(C)(C)C + CO (methanol) = COC(C)(O)CC(=O)NCC(C)(C)C: addition of methanol to the carbonyl group, -53, 7
CC(=O)CC(=O)NCC(C)(C)C + C#N (hydrogen cyanide) = CC(C)(C)CNC(=O)CC(C)(O)C#N: addition of hydrogen cyanide to the carbonyl group, -55, -4
CC(=O)CC(=O)NCC(C)(C)C + C (methane) = CC=O (acetaldehyde) + CCC(=O)NCC(C)(C)C: exchange of groups with methane, 44, 33
CC(Cl)[Si](C)(C)C = C=C[Si](C)(C)C + Cl (hydrogen chloride): loss of hydrogen chloride, 68, 23
CC(Cl)[Si](C)(C)C + ClCl (chlorine) = CC(Cl)[Si](C)(C)CCl + Cl (hydrogen chloride): chlorination of a saturated carbon, -107, -105
CC(Cl)[Si](C)(C)C + O (water) = CC(O)[Si](C)(C)C + Cl (hydrogen chloride): exchange of chlorine for hydroxyl, 38, 40
CC(Cl)[Si](C)(C)C + ClCl (chlorine) = C[Si](C)(C)C(Cl)CCl + Cl (hydrogen chloride): chlorination of a saturated carbon, -115, -111
CC(Cl)[Si](C)(C)C + C (methane) = CC (ethane) + C[Si](C)(C)CCl: exchange of groups with methane, 17, 12